# Computed conformers (gas phase, atoms numbered as in the SMILES, hydrogens last, ±0.004 eV)

## OCC[C@]12CCCC[C@H]1CCC2

conformer	shape	relative energy (eV)
1	H13-O1-C2-C3 176°; O1-C2-C3-C4 82°; C2-C3-C4-C5 -60°; C3 on C4 axial; C12 on C4 equatorial; C10 on C9 axial	0.000
2	H13-O1-C2-C3 64°; O1-C2-C3-C4 79°; C2-C3-C4-C5 -60°; C3 on C4 axial; C12 on C4 equatorial; C10 on C9 axial	0.008
3	H13-O1-C2-C3 -59°; O1-C2-C3-C4 -173°; C2-C3-C4-C5 -53°; C3 on C4 equatorial; C12 on C4 axial; C10 on C9 equatorial	0.009
4	H13-O1-C2-C3 -176°; O1-C2-C3-C4 -171°; C2-C3-C4-C5 76°; C3 on C4 equatorial; C12 on C4 axial; C10 on C9 equatorial	0.012
5	H13-O1-C2-C3 -67°; O1-C2-C3-C4 -80°; C2-C3-C4-C5 170°; C3 on C4 axial; C12 on C4 equatorial; C10 on C9 axial	0.031

## OCC[C@]12CCCC[C@@H]1CCC2

conformer	shape	relative energy (eV)
1	H13-O1-C2-C3 -177°; O1-C2-C3-C4 -169°; C2-C3-C4-C5 -51°; C3 on C4 axial; C12 on C4 equatorial; C10 on C9 equatorial	0.000
2	H13-O1-C2-C3 57°; O1-C2-C3-C4 -174°; C2-C3-C4-C5 -51°; C3 on C4 axial; C12 on C4 equatorial; C10 on C9 equatorial	0.003
3	H13-O1-C2-C3 -180°; O1-C2-C3-C4 84°; C2-C3-C4-C5 -56°; C3 on C4 axial; C12 on C4 equatorial; C10 on C9 equatorial	0.027
4	H13-O1-C2-C3 70°; O1-C2-C3-C4 -61°; C2-C3-C4-C5 -43°; C3 on C4 axial; C12 on C4 equatorial; C10 on C9 equatorial	0.036
5	H13-O1-C2-C3 -59°; O1-C2-C3-C4 174°; C2-C3-C4-C5 -177°; C3 on C4 axial; C12 on C4 equatorial; C10 on C9 equatorial	0.131